Vibrations, computed (gas phase, harmonic)

C=C/C=C(\C(=O)c1cccs1)c1ccc(N)cc1, C15H13NOS:

Vibrational wavenumbers, cm⁻¹: 22, 39, 49, 54, 87, 123, 143, 150, 172, 192, 239, 286, 290, 300, 337, 353, 405, 416, 446, 465, 501, 545, 577, 578, 609, 633, 654, 668, 690, 731, 741, 767, 784, 829, 834, 843, 864, 872, 904, 916, 929, 931, 952, 959, 973, 1008, 1021, 1033, 1077, 1092, 1100, 1148, 1202, 1211, 1255, 1264, 1286, 1311, 1312, 1326, 1359, 1373, 1388, 1451, 1455, 1472, 1557, 1558, 1619, 1630, 1654, 1670, 1677, 1695, 3144, 3146, 3170, 3171, 3185, 3190, 3192, 3217, 3229, 3244, 3249, 3570, 3673
Zero-point energy: 150.7 kcal/mol
Entropy at 298.15 K (vibrations below 60 cm^-1 counted as 60): 546.5 J/(mol K)
Rotational constants (GHz): 0.442, 0.296, 0.203

C[S@@](=O)[P@@H]Cc1ccc(C#N)cc1, C9H10NOPS:

Vibrational wavenumbers, cm⁻¹: 31, 51, 58, 84, 116, 148, 168, 206, 232, 279, 311, 344, 352, 408, 410, 424, 474, 548, 561, 651, 658, 687, 720, 745, 760, 820, 844, 849, 868, 918, 952, 969, 979, 999, 1041, 1089, 1115, 1151, 1200, 1215, 1223, 1260, 1318, 1330, 1348, 1444, 1452, 1468, 1476, 1547, 1611, 1659, 2281, 2380, 3042, 3053, 3117, 3150, 3155, 3179, 3184, 3209, 3210
Zero-point energy: 106.5 kcal/mol
Entropy at 298.15 K (vibrations below 60 cm^-1 counted as 60): 489.9 J/(mol K)
Rotational constants (GHz): 1.386, 0.306, 0.281

C[S@@](=O)[P@H]Cc1ccc(C#N)cc1, C9H10NOPS:

Vibrational wavenumbers, cm⁻¹: 28, 51, 64, 106, 124, 151, 182, 217, 228, 270, 310, 343, 370, 406, 409, 421, 474, 548, 559, 645, 656, 681, 724, 746, 774, 825, 826, 849, 864, 916, 952, 979, 982, 997, 1042, 1083, 1119, 1156, 1200, 1218, 1224, 1263, 1318, 1332, 1348, 1440, 1451, 1458, 1475, 1547, 1610, 1658, 2280, 2404, 3046, 3046, 3109, 3152, 3159, 3180, 3192, 3209, 3210
Zero-point energy: 106.7 kcal/mol
Entropy at 298.15 K (vibrations below 60 cm^-1 counted as 60): 485.4 J/(mol K)
Rotational constants (GHz): 1.323, 0.328, 0.300

NC(=O)N1C=CC=CC1, C6H8N2O:

Vibrational wavenumbers, cm⁻¹: 69, 112, 195, 251, 345, 393, 444, 517, 553, 572, 592, 622, 715, 755, 768, 783, 946, 948, 955, 974, 1001, 1043, 1101, 1159, 1166, 1195, 1280, 1328, 1364, 1423, 1445, 1463, 1514, 1625, 1632, 1688, 1768, 2977, 3136, 3188, 3206, 3212, 3231, 3581, 3696
Zero-point energy: 87.1 kcal/mol
Entropy at 298.15 K (vibrations below 60 cm^-1 counted as 60): 367.5 J/(mol K)
Rotational constants (GHz): 3.545, 1.306, 0.995

C=C[C@@H](CCO)O/C=C/B(O)O, C7H13BO4:

Vibrational wavenumbers, cm⁻¹: 34, 39, 53, 74, 98, 122, 150, 190, 202, 260, 288, 307, 322, 374, 411, 472, 500, 508, 553, 556, 632, 663, 682, 788, 831, 884, 912, 931, 946, 975, 1002, 1010, 1018, 1036, 1068, 1094, 1127, 1167, 1184, 1215, 1262, 1270, 1313, 1332, 1362, 1376, 1393, 1405, 1406, 1416, 1418, 1464, 1474, 1513, 1659, 1694, 3039, 3046, 3057, 3098, 3114, 3140, 3161, 3183, 3196, 3238, 3848, 3865, 3899
Zero-point energy: 129.1 kcal/mol
Entropy at 298.15 K (vibrations below 60 cm^-1 counted as 60): 493.5 J/(mol K)
Rotational constants (GHz): 1.295, 0.452, 0.384

CC(=O)NC[C@@](N)(C#N)C(F)F, C6H9F2N3O:

Vibrational wavenumbers, cm⁻¹: 22, 46, 71, 86, 125, 133, 163, 187, 250, 283, 317, 364, 399, 424, 452, 458, 481, 564, 599, 614, 662, 709, 773, 833, 872, 989, 997, 1040, 1063, 1124, 1137, 1156, 1188, 1240, 1294, 1318, 1344, 1378, 1406, 1411, 1424, 1477, 1480, 1496, 1567, 1660, 1745, 2281, 3060, 3080, 3117, 3138, 3144, 3166, 3486, 3604, 3653
Zero-point energy: 100.9 kcal/mol
Entropy at 298.15 K (vibrations below 60 cm^-1 counted as 60): 472.6 J/(mol K)
Rotational constants (GHz): 1.761, 0.551, 0.525